Calculated bond strengths (isolated molecules, 298.15 K, machine-learned potential, ±0.02 eV)

CC#CC(N)C(=O)NCCC(C)=O

bond: radicals formed | bond dissociation enthalpy (eV)
C-C: [CH3] + [C]#CC(N)C(=O)NCCC(C)=O | 5.483
N-H: CC#CC(N)C(=O)[N]CCC(C)=O + [H] | 4.861
C-C: [C]#CC + CC(=O)CCNC(=O)[CH]N | 4.540
C-N: CC#CC(N)[C]=O + CC(=O)CC[NH] | 4.371
N-H: CC#CC([NH])C(=O)NCCC(C)=O + [H] | 4.369
C-N: CC#CC(N)C([NH])=O + [CH2]CC(C)=O | 4.328
C-H: [CH2]C(=O)CCNC(=O)C(N)C#CC + [H] | 4.178
C-H: CC#CC(N)C(=O)NC[CH]C(C)=O + [H] | 4.109
C-H: CC#CC(N)C(=O)N[CH]CC(C)=O + [H] | 4.036
C-H: [CH2]C#CC(N)C(=O)NCCC(C)=O + [H] | 3.958
C-C: [CH2]CNC(=O)C(N)C#CC + C[C]=O | 3.746
C-C: CC#CC(N)C(=O)NCC[C]=O + [CH3] | 3.687
C-C: [CH2]NC(=O)C(N)C#CC + [CH2]C(C)=O | 3.466
C-H: CC#C[C](N)C(=O)NCCC(C)=O + [H] | 3.101
C-C: CC#C[CH]N + CC(=O)CCN[C]=O | 3.051
C-N: CC#C[CH]C(=O)NCCC(C)=O + [NH2] | 3.027

c1oc(C2CC2)nc1C1CC1

C-H: [c]1oc(C2CC2)nc1C1CC1 + [H] | 5.254
C-C: [c]1nc(C2CC2)co1 + [CH]1CC1 | 5.242
C-C: [c]1coc(C2CC2)n1 + [CH]1CC1 | 5.179
C-H: [CH]1CC1c1nc(C2CC2)co1 + [H] | 4.741
C-H: [CH]1CC1c1coc(C2CC2)n1 + [H] | 4.739
C-H: c1oc(C2CC2)nc1[C]1CC1 + [H] | 4.298
C-H: c1oc([C]2CC2)nc1C1CC1 + [H] | 4.271